Electron affinities of radicals (calculated, gas phase, 298.15 K, ±0.5 kcal/mol)

radical              anion                 electron affinity (kcal/mol)
CCC1=CN=C[N]1        CCc1cnc[n-]1          57.6
COCC(C)[NH]          COCC(C)[NH-]          20.6
[O]N=CCC1CCCC1       [O-]N=CCC1CCCC1       35.3
[CH2]C(=O)C(=O)CC=O  [CH2-]C(=O)C(=O)CC=O  63.1
CC(=O)C(=O)[CH]C=O   CC(=O)C(=O)[CH-]C=O   74.9